Calculated effects of one substituent (isolated molecules, 298.15 K, from a machine-learned potential, ±3 kJ/mol):

Bond dissociation enthalpy

substituent	molecule	product	bond dissociation enthalpy (kJ/mol)
acetyl	CNC(=O)c1cccc(C(C)=O)c1	CNC(=O)c1cc[c]c(C(C)=O)c1 + [H]	469
isopropyl	CNC(=O)c1cccc(C(C)C)c1	CNC(=O)c1cc[c]c(C(C)C)c1 + [H]	470
ethyl	CCc1cccc(C(=O)NC)c1	CCc1[c]ccc(C(=O)NC)c1 + [H]	472
hydroxymethyl	CNC(=O)c1cccc(CO)c1	CNC(=O)c1cc[c]c(CO)c1 + [H]	472
methylthio	CNC(=O)c1cccc(SC)c1	CNC(=O)c1cc[c]c(SC)c1 + [H]	472
acetamido	CNC(=O)c1cccc(NC(C)=O)c1	CNC(=O)c1cc[c]c(NC(C)=O)c1 + [H]	473
bromo	CNC(=O)c1cccc(Br)c1	CNC(=O)c1cc[c]c(Br)c1 + [H]	478
trifluoromethyl	CNC(=O)c1cccc(C(F)(F)F)c1	CNC(=O)c1cc[c]c(C(F)(F)F)c1 + [H]	479

substituent	molecule	product	bond dissociation enthalpy (kJ/mol)
4-aminophenyl	CS(=O)CSC(=O)Cc1ccc(N)cc1	CS(=O)CS[C]=O + [CH2]c1ccc(N)cc1	297
phenyl	CS(=O)CSC(=O)Cc1ccccc1	CS(=O)CS[C]=O + [CH2]c1ccccc1	299
amino	CS(=O)CSC(=O)CN	CS(=O)CS[C]=O + [CH2]N	320
trifluoromethoxy	CS(=O)CSC(=O)COC(F)(F)F	CS(=O)CS[C]=O + [CH2]OC(F)(F)F	334
H	CC(=O)SCS(C)=O	[CH3] + CS(=O)CS[C]=O	355
trimethylsilyl	CS(=O)CSC(=O)C[Si](C)(C)C	CS(=O)CS[C]=O + [CH2][Si](C)(C)C	362
aminomethyl	CS(=O)CSC(=O)CCN	CS(=O)CS[C]=O + [CH2]CN	363
benzyl	CS(=O)CSC(=O)CCc1ccccc1	CS(=O)CS[C]=O + [CH2]Cc1ccccc1	364

Oxime formation with NO

substituent	molecule	product	reaction enthalpy (kJ/mol)
dihydroxyboryl	O=C(O)CC(=O)B(O)O	O=C(O)CC(=NO)B(O)O + O	-76
cyano	N#CC(=O)CC(=O)O	N#CC(CC(=O)O)=NO + O	-66
methoxycarbonyl	COC(=O)C(=O)CC(=O)O	COC(=O)C(CC(=O)O)=NO + O	-61
dimethylphosphino	CP(C)C(=O)CC(=O)O	CP(C)C(CC(=O)O)=NO + O	-54
vinyl	C=CC(=O)CC(=O)O	C=CC(CC(=O)O)=NO + O	-53
fluoromethyl	O=C(O)CC(=O)CF	O=C(O)CC(CF)=NO + O	-52
ethyl	CCC(=O)CC(=O)O	CCC(CC(=O)O)=NO + O	-45
phenyl	O=C(O)CC(=O)c1ccccc1	O=C(O)CC(=NO)c1ccccc1 + O	-43